One bond to hydrogen stretched or pressed, calculated positions (Å) and forces (meV/Å, ±9). Atoms in the order of the SMILES, hydrogens last

molecule,bond,relaxed length (Å),length (Å),"force on H, away from its neighbour (meV/Å)",energy above the relaxed shape (meV)
CC(C)(C)/C=C(\N)C1CC1,C10–H27,1.078,1.402,-4768,1042
NCC(=O)SCO,C6–H12,1.089,1.307,-3863,519

**CC(C)(C)/C=C(\N)C1CC1**

{"atoms": ["C", "C", "C", "C", "C", "C", "N", "C", "C", "C", "H", "H", "H", "H", "H", "H", "H", "H", "H", "H", "H", "H", "H", "H", "H", "H", "H"],
 "positions": [[1.745, 0.983, 1.532], [1.23, -0.318, 0.904], [2.162, -0.76, -0.23], [1.255, -1.404, 1.979], [-0.2, -0.168, 0.424], [-0.685, 0.688, -0.489], [0.047, 1.689, -1.141], [-2.127, 0.732, -0.851], [-2.575, 0.109, -2.152], [-2.982, -0.493, -0.834], [1.111, 1.274, 2.369], [2.762, 0.845, 1.904], [1.753, 1.811, 0.825], [3.178, -0.889, 0.146], [1.827, -1.709, -0.648], [2.204, -0.039, -1.047], [0.905, -2.355, 1.575], [2.266, -1.548, 2.361], [0.61, -1.134, 2.816], [-0.933, -0.811, 0.896], [1.044, 1.562, -1.144], [-0.3, 1.882, -2.067], [-2.618, 1.663, -0.592], [-1.828, -0.425, -2.721], [-3.324, 0.622, -2.737], [-4.009, -0.383, -0.522], [-2.377, -1.705, -0.474]],
 "forces": [[12.0, -10.0, -23.0], [-7.0, 33.0, 22.0], [-7.0, 20.0, -4.0], [12.0, -12.0, 3.0], [-11.0, 39.0, 4.0], [70.0, -7.0, 21.0], [-23.0, 21.0, -13.0], [94.0, -214.0, 107.0], [48.0, -204.0, 34.0], [1910.0, -3501.0, 915.0], [-12.0, 2.0, 9.0], [9.0, 1.0, -3.0], [-2.0, -5.0, 8.0], [11.0, -5.0, 1.0], [0.0, -6.0, -7.0], [1.0, -7.0, 2.0], [-5.0, -7.0, -1.0], [2.0, 3.0, -8.0], [-9.0, 6.0, 4.0], [20.0, 6.0, -15.0], [15.0, -3.0, 4.0], [8.0, 4.0, -7.0], [-25.0, -20.0, 51.0], [0.0, 29.0, -1.0], [-29.0, -22.0, -6.0], [31.0, -242.0, 100.0], [-2113.0, 4104.0, -1197.0]]}

**NCC(=O)SCO**

{"atoms": ["N", "C", "C", "O", "S", "C", "O", "H", "H", "H", "H", "H", "H", "H"],
 "positions": [[-2.078, -1.768, -0.331], [-1.252, -0.8, -1.011], [-0.231, -0.086, -0.136], [-0.163, -0.244, 1.064], [0.857, 0.993, -1.019], [1.732, 1.661, 0.44], [2.52, 0.725, 1.1], [-2.545, -1.329, 0.451], [-1.5, -2.495, 0.068], [-0.713, -1.278, -1.831], [-1.88, -0.031, -1.466], [0.816, 2.175, 1.218], [2.377, 2.444, 0.054], [1.907, 0.116, 1.524]],
 "forces": [[14.0, -19.0, 7.0], [-12.0, 29.0, -5.0], [-17.0, -47.0, 32.0], [3.0, -6.0, -53.0], [4.0, 60.0, 216.0], [-2362.0, 1132.0, 2049.0], [-238.0, 265.0, -64.0], [-9.0, 6.0, 1.0], [-5.0, -3.0, -8.0], [-2.0, 4.0, 2.0], [5.0, -8.0, 2.0], [2737.0, -1462.0, -2301.0], [-92.0, 85.0, 122.0], [-27.0, -37.0, 1.0]]}